Bond dissociation enthalpies (calculated, gas phase, 298.15 K, ±0.02 eV):

**CN(C)CN(C)C(=O)CS(C)(=O)=O**

bond: radicals formed | bond dissociation enthalpy (eV)
C-H: [CH2]S(=O)(=O)CC(=O)N(C)CN(C)C + [H] | 4.529
C-H: CN(C)CN(C)C(=O)[CH]S(C)(=O)=O + [H] | 4.422
C-N: C[N]CN(C)C + CS(=O)(=O)C[C]=O | 4.203
C-H: [CH2]N(C)CN(C)C(=O)CS(C)(=O)=O + [H] | 4.051
C-H: [CH2]N(CN(C)C)C(=O)CS(C)(=O)=O + [H] | 4.047
C-H: CN(C)[CH]N(C)C(=O)CS(C)(=O)=O + [H] | 3.966
C-N: CN(C)C[N]C(=O)CS(C)(=O)=O + [CH3] | 3.929
C-C: CN(C)CN(C)[C]=O + [CH2]S(C)(=O)=O | 3.880
C-N: [CH2]N(C)C + C[N]C(=O)CS(C)(=O)=O | 3.750
C-N: [CH3] + C[N]CN(C)C(=O)CS(C)(=O)=O | 3.481
C-N: C[N]C + [CH2]N(C)C(=O)CS(C)(=O)=O | 3.316
C-S: CN(C)CN(C)C(=O)C[S](=O)=O + [CH3] | 3.226
C-S: [CH2]C(=O)N(C)CN(C)C + C[S](=O)=O | 3.049

**CN(C)CN(C)C(=O)C[N+](=O)[O-]**

C-H: CN(C)CN(C)C(=O)[CH][N+](=O)[O-] + [H] | 4.284
C-N: C[N]CN(C)C + O=[C]C[N+](=O)[O-] | 4.058
C-H: [CH2]N(CN(C)C)C(=O)C[N+](=O)[O-] + [H] | 4.052
C-H: [CH2]N(C)CN(C)C(=O)C[N+](=O)[O-] + [H] | 4.051
C-H: CN(C)[CH]N(C)C(=O)C[N+](=O)[O-] + [H] | 3.948
C-N: CN(C)C[N]C(=O)C[N+](=O)[O-] + [CH3] | 3.831
C-N: [CH2]N(C)C + C[N]C(=O)C[N+](=O)[O-] | 3.721
C-C: CN(C)CN(C)[C]=O + [CH2][N+](=O)[O-] | 3.553
C-N: [CH3] + C[N]CN(C)C(=O)C[N+](=O)[O-] | 3.506
C-N: C[N]C + [CH2]N(C)C(=O)C[N+](=O)[O-] | 3.294
C-N: [CH2]C(=O)N(C)CN(C)C + O=[N+][O-] | 2.369

**CN(C)CN(C)C(=O)Cc1ccccc1**

C-H: CN(C)CN(C)C(=O)Cc1cc[c]cc1 + [H] | 4.896
C-H: CN(C)CN(C)C(=O)Cc1c[c]ccc1 + [H] | 4.882
C-H: CN(C)CN(C)C(=O)Cc1[c]cccc1 + [H] | 4.873
C-C: [CH2]C(=O)N(C)CN(C)C + [c]1ccccc1 | 4.338
C-H: [CH2]N(CN(C)C)C(=O)Cc1ccccc1 + [H] | 4.057
C-H: [CH2]N(C)CN(C)C(=O)Cc1ccccc1 + [H] | 4.009
C-N: C[N]CN(C)C + O=[C]Cc1ccccc1 | 3.995
C-H: CN(C)[CH]N(C)C(=O)Cc1ccccc1 + [H] | 3.906
C-N: CN(C)C[N]C(=O)Cc1ccccc1 + [CH3] | 3.823
C-H: CN(C)CN(C)C(=O)[CH]c1ccccc1 + [H] | 3.753
C-N: [CH2]N(C)C + C[N]C(=O)Cc1ccccc1 | 3.657
C-N: [CH3] + C[N]CN(C)C(=O)Cc1ccccc1 | 3.458
C-N: C[N]C + [CH2]N(C)C(=O)Cc1ccccc1 | 3.247
C-C: CN(C)CN(C)[C]=O + [CH2]c1ccccc1 | 3.181

**CN(CBr)C(=O)CC#N**

C-C: [CH2]C(=O)N(C)CBr + [C]#N | 4.963
C-H: CN([CH]Br)C(=O)CC#N + [H] | 4.258
C-H: [CH2]N(CBr)C(=O)CC#N + [H] | 4.171
C-N: C[N]CBr + N#CC[C]=O | 4.091
C-N: [CH3] + N#CCC(=O)[N]CBr | 4.078
C-H: CN(CBr)C(=O)[CH]C#N + [H] | 4.035
C-N: C[N]C(=O)CC#N + [CH2]Br | 3.971
C-C: CN([C]=O)CBr + [CH2]C#N | 3.365
C-Br: [CH2]N(C)C(=O)CC#N + [Br] | 2.815

**CN(CBr)C(=O)CC(=O)O**

O-H: CN(CBr)C(=O)CC([O])=O + [H] | 4.823
C-O: CN(CBr)C(=O)C[C]=O + [OH] | 4.766
C-H: CN([CH]Br)C(=O)CC(=O)O + [H] | 4.235
C-H: [CH2]N(CBr)C(=O)CC(=O)O + [H] | 4.155
C-N: C[N]CBr + O=[C]CC(=O)O | 4.086
C-N: [CH3] + O=C(O)CC(=O)[N]CBr | 4.075
C-H: CN(CBr)C(=O)[CH]C(=O)O + [H] | 4.058
C-N: C[N]C(=O)CC(=O)O + [CH2]Br | 3.952
C-C: [CH2]C(=O)N(C)CBr + O=[C]O | 3.823
C-C: CN([C]=O)CBr + [CH2]C(=O)O | 3.562
C-Br: [CH2]N(C)C(=O)CC(=O)O + [Br] | 2.757

**CN(CBr)C(=O)CC(F)(F)F**

C-F: CN(CBr)C(=O)C[C](F)F + [F] | 5.483
C-H: CN(CBr)C(=O)[CH]C(F)(F)F + [H] | 4.360
C-H: CN([CH]Br)C(=O)CC(F)(F)F + [H] | 4.235
C-H: [CH2]N(CBr)C(=O)CC(F)(F)F + [H] | 4.188
C-C: [CH2]C(=O)N(C)CBr + F[C](F)F | 4.070
C-N: [CH3] + O=C(CC(F)(F)F)[N]CBr | 4.037
C-N: C[N]CBr + O=[C]CC(F)(F)F | 4.012
C-N: C[N]C(=O)CC(F)(F)F + [CH2]Br | 3.940
C-C: CN([C]=O)CBr + [CH2]C(F)(F)F | 3.739
C-Br: [CH2]N(C)C(=O)CC(F)(F)F + [Br] | 2.816

**CN(CBr)C(=O)CC=O**

C-H: CN([CH]Br)C(=O)CC=O + [H] | 4.227
C-H: [CH2]N(CBr)C(=O)CC=O + [H] | 4.168
C-N: C[N]CBr + O=[C]CC=O | 4.055
C-N: [CH3] + O=CCC(=O)[N]CBr | 4.036
C-N: C[N]C(=O)CC=O + [CH2]Br | 4.003
C-H: CN(CBr)C(=O)[CH]C=O + [H] | 3.986
C-H: CN(CBr)C(=O)C[C]=O + [H] | 3.903
C-C: CN([C]=O)CBr + [CH2]C=O | 3.429
C-C: [CH2]C(=O)N(C)CBr + [CH]=O | 3.429
C-Br: [CH2]N(C)C(=O)CC=O + [Br] | 2.817

**CN(CBr)C(=O)CCN**

N-H: CN(CBr)C(=O)CC[NH] + [H] | 4.384
C-H: CN(CBr)C(=O)[CH]CN + [H] | 4.200
C-H: CN([CH]Br)C(=O)CCN + [H] | 4.198
C-H: [CH2]N(CBr)C(=O)CCN + [H] | 4.130
C-N: C[N]CBr + NCC[C]=O | 4.053
C-H: CN(CBr)C(=O)C[CH]N + [H] | 4.021
C-N: C[N]C(=O)CCN + [CH2]Br | 4.001
C-N: [CH3] + NCCC(=O)[N]CBr | 3.996
C-C: CN([C]=O)CBr + [CH2]CN | 3.886
C-N: [CH2]CC(=O)N(C)CBr + [NH2] | 3.801
C-C: [CH2]C(=O)N(C)CBr + [CH2]N | 3.523
C-Br: [CH2]N(C)C(=O)CCN + [Br] | 2.811